# Reaction energies (calculated, isolated molecules, 298.15 K, ±2 kJ/mol)

| reaction | reaction enthalpy (kJ/mol) |
| --- | --- |
| CCC#CCSC + C ⇌ CC#CCC + CSC | 8 |
| CCC#CCSC + ClCl ⇌ CCC#CC(Cl)SC + Cl | -112 |